**Reaction enthalpies from bond strengths, calculated (isolated molecules, 298.15 K, bond dissociation enthalpies in kJ/mol, ±2 kJ/mol)**

FC(F)(F)CCCBr + chloromethane, CCl → bromoethane, CCBr + FC(F)(F)CCCl; broken C-C in FC(F)(F)CCCBr 378, C-Cl in chloromethane, CCl 350; formed C-C in bromoethane, CCBr 378, C-Cl in FC(F)(F)CCCl 350; ΔH 728 - 728 = 0 kJ/mol